**Conformers, computed (isolated molecules, atoms numbered as in the SMILES, hydrogens last, ±0.1 kcal/mol)**

**C=Cc1ccnc(CCc2onc3c2SCC[C@H](C(C)(C)C)O3)n1**

{"conformer": "1", "shape": "C1-C2-C3-C4 -171°; N6-C7-C8-C9 174°; C7-C8-C9-C10 -54°; C8-C9-C10-O11 148°; C17-C18-C19-C20 -180°", "delta_e_kcal_per_mol": 0.00}
{"conformer": "2", "shape": "C1-C2-C3-C4 -175°; N6-C7-C8-C9 91°; C7-C8-C9-C10 53°; C8-C9-C10-O11 -102°; C17-C18-C19-C20 64°", "delta_e_kcal_per_mol": 0.79}
{"conformer": "3", "shape": "C1-C2-C3-C4 -5°; N6-C7-C8-C9 138°; C7-C8-C9-C10 -55°; C8-C9-C10-O11 -58°; C17-C18-C19-C20 -65°", "delta_e_kcal_per_mol": 1.26}
{"conformer": "4", "shape": "C1-C2-C3-C4 -179°; N6-C7-C8-C9 -175°; C7-C8-C9-C10 -178°; C8-C9-C10-O11 -53°; C17-C18-C19-C20 -66°", "delta_e_kcal_per_mol": 1.79}
{"conformer": "5", "shape": "C1-C2-C3-C4 -180°; N6-C7-C8-C9 21°; C7-C8-C9-C10 179°; C8-C9-C10-O11 93°; C17-C18-C19-C20 56°", "delta_e_kcal_per_mol": 1.87}

**C=Cc1ccnc(CO)c1C=C**

{"conformer": "1", "shape": "C1-C2-C3-C4 -32°; N6-C7-C8-O9 0°; C7-C8-O9-H20 0°; C7-C10-C11-C12 137°; hydrogen bond O9-H···N6 1.95 Å", "delta_e_kcal_per_mol": 0.00}
{"conformer": "2", "shape": "C1-C2-C3-C4 -33°; N6-C7-C8-O9 19°; C7-C8-O9-H20 -20°; C7-C10-C11-C12 -47°; hydrogen bond O9-H···N6 1.97 Å", "delta_e_kcal_per_mol": 0.96}
{"conformer": "3", "shape": "C1-C2-C3-C4 -27°; N6-C7-C8-O9 12°; C7-C8-O9-H20 -12°; C7-C10-C11-C12 -59°; hydrogen bond O9-H···N6 1.95 Å", "delta_e_kcal_per_mol": 1.07}

**C=Cc1ccnc(SC[C@](N)(c2nnn[nH]2)C(F)(F)F)c1CN**

{"conformer": "1", "shape": "C1-C2-C3-C4 31°; N6-C7-S8-C9 27°; C7-S8-C9-C10 88°; S8-C9-C10-N11 57°; C9-C10-N11-H31 57°; hydrogen bond N16-H···N23 2.00 Å", "delta_e_kcal_per_mol": 0.00}
{"conformer": "2", "shape": "C1-C2-C3-C4 32°; N6-C7-S8-C9 -14°; C7-S8-C9-C10 93°; S8-C9-C10-N11 -45°; C9-C10-N11-H31 74°; hydrogen bond N11-H···N6 2.18 Å", "delta_e_kcal_per_mol": 3.45}
{"conformer": "3", "shape": "C1-C2-C3-C4 -33°; N6-C7-S8-C9 -5°; C7-S8-C9-C10 94°; S8-C9-C10-N11 57°; C9-C10-N11-H31 174°", "delta_e_kcal_per_mol": 4.01}
{"conformer": "4", "shape": "C1-C2-C3-C4 -31°; N6-C7-S8-C9 4°; C7-S8-C9-C10 -90°; S8-C9-C10-N11 173°; C9-C10-N11-H31 -64°", "delta_e_kcal_per_mol": 4.27}
{"conformer": "5", "shape": "C1-C2-C3-C4 32°; N6-C7-S8-C9 11°; C7-S8-C9-C10 -97°; S8-C9-C10-N11 66°; C9-C10-N11-H31 -111°; hydrogen bond N11-H···N13 2.22 Å; hydrogen bond N11-H···N6 2.13 Å", "delta_e_kcal_per_mol": 4.95}

**C=Cc1ccnc2cccc(/C=N/C[C@H]3CCCNC3)c12**

{"conformer": "1", "shape": "C1-C2-C3-C4 -41°; C10-C11-C12-N13 -34°; C12-N13-C14-C15 118°; N13-C14-C15-C16 177°; C14 on C15 axial", "delta_e_kcal_per_mol": 0.00}
{"conformer": "2", "shape": "C1-C2-C3-C4 41°; C10-C11-C12-N13 34°; C12-N13-C14-C15 -122°; N13-C14-C15-C16 60°; C14 on C15 axial", "delta_e_kcal_per_mol": 0.62}
{"conformer": "3", "shape": "C1-C2-C3-C4 -41°; C10-C11-C12-N13 -35°; C12-N13-C14-C15 -122°; N13-C14-C15-C16 57°; C14 on C15 axial", "delta_e_kcal_per_mol": 1.59}
{"conformer": "4", "shape": "C1-C2-C3-C4 -42°; C10-C11-C12-N13 -35°; C12-N13-C14-C15 -119°; N13-C14-C15-C16 174°; C14 on C15 axial", "delta_e_kcal_per_mol": 1.78}
{"conformer": "5", "shape": "C1-C2-C3-C4 -42°; C10-C11-C12-N13 -37°; C12-N13-C14-C15 118°; N13-C14-C15-C16 56°; C14 on C15 axial", "delta_e_kcal_per_mol": 1.84}

**C=Cc1ccnc2nc[nH]c12**

{"conformer": "1", "shape": "C1-C2-C3-C4 -154°", "delta_e_kcal_per_mol": 0.00}
{"conformer": "2", "shape": "C1-C2-C3-C4 1°", "delta_e_kcal_per_mol": 0.69}

**C=Cc1ccncc1OC(F)(F)F**

{"conformer": "1", "shape": "C1-C2-C3-C4 16°; C7-C8-O9-C10 -84°; C8-O9-C10-F11 64°", "delta_e_kcal_per_mol": 0.00}
{"conformer": "2", "shape": "C1-C2-C3-C4 -17°; C7-C8-O9-C10 -82°; C8-O9-C10-F11 -58°", "delta_e_kcal_per_mol": 0.19}
{"conformer": "3", "shape": "C1-C2-C3-C4 -23°; C7-C8-O9-C10 3°; C8-O9-C10-F11 -62°", "delta_e_kcal_per_mol": 0.99}
{"conformer": "4", "shape": "C1-C2-C3-C4 -161°; C7-C8-O9-C10 -82°; C8-O9-C10-F11 -55°", "delta_e_kcal_per_mol": 1.14}